Computed effects of one substituent (isolated molecules, 298.15 K, from a machine-learned potential, ±0.5 kcal/mol)

Bond dissociation enthalpy:

substituent: molecule | product | bond dissociation enthalpy (kcal/mol)
vinyl: C=CCC(C)(O)OC | C=C[CH]C(C)(O)OC + [H] | 88.2
phenyl: COC(C)(O)Cc1ccccc1 | COC(C)(O)[CH]c1ccccc1 + [H] | 92.7
cyano: COC(C)(O)CC#N | COC(C)(O)[CH]C#N + [H] | 95.3
hydroxy: COC(C)(O)CO | COC(C)(O)[CH]O + [H] | 96.8
dihydroxyboryl: COC(C)(O)CB(O)O | COC(C)(O)[CH]B(O)O + [H] | 96.9
chloro: COC(C)(O)CCl | COC(C)(O)[CH]Cl + [H] | 99.0
fluoro: COC(C)(O)CF | COC(C)(O)[CH]F + [H] | 101.4
H: COC(C)(C)O | [CH2]C(C)(O)OC + [H] | 103.4

Deprotonation enthalpy:

substituent: molecule | product | deprotonation enthalpy (kcal/mol)
nitro: O=[N+]([O-])c1c[nH]c(Cl)n1 | O=[N+]([O-])c1c[n-]c(Cl)n1 | 318.0
methylsulfonyl: CS(=O)(=O)c1c[nH]c(Cl)n1 | CS(=O)(=O)c1c[n-]c(Cl)n1 | 318.9
cyano: N#Cc1c[nH]c(Cl)n1 | N#Cc1c[n-]c(Cl)n1 | 320.8
carboxy: O=C(O)c1c[nH]c(Cl)n1 | O=C(O)c1c[n-]c(Cl)n1 | 321.3
formyl: O=Cc1c[nH]c(Cl)n1 | O=Cc1c[n-]c(Cl)n1 | 325.2
trifluoromethyl: FC(F)(F)c1c[nH]c(Cl)n1 | FC(F)(F)c1c[n-]c(Cl)n1 | 325.8
acetyl: CC(=O)c1c[nH]c(Cl)n1 | CC(=O)c1c[n-]c(Cl)n1 | 327.4
methoxycarbonyl: COC(=O)c1c[nH]c(Cl)n1 | COC(=O)c1c[n-]c(Cl)n1 | 328.4
carbamoyl: NC(=O)c1c[nH]c(Cl)n1 | NC(=O)c1c[n-]c(Cl)n1 | 328.6
bromo: Clc1nc(Br)c[nH]1 | Clc1nc(Br)c[n-]1 | 329.3
chloro: Clc1c[nH]c(Cl)n1 | Clc1c[n-]c(Cl)n1 | 330.3
ethynyl: C#Cc1c[nH]c(Cl)n1 | C#Cc1c[n-]c(Cl)n1 | 330.8
acetoxy: CC(=O)Oc1c[nH]c(Cl)n1 | CC(=O)Oc1c[n-]c(Cl)n1 | 331.3
phenyl: Clc1nc(-c2ccccc2)c[nH]1 | Clc1nc(-c2ccccc2)c[n-]1 | 332.5
methylthio: CSc1c[nH]c(Cl)n1 | CSc1c[n-]c(Cl)n1 | 332.8
fluoro: Fc1c[nH]c(Cl)n1 | Fc1c[n-]c(Cl)n1 | 333.1
hydroxymethyl: OCc1c[nH]c(Cl)n1 | OCc1c[n-]c(Cl)n1 | 333.8
acetamido: CC(=O)Nc1c[nH]c(Cl)n1 | CC(=O)Nc1c[n-]c(Cl)n1 | 334.1
vinyl: C=Cc1c[nH]c(Cl)n1 | C=Cc1c[n-]c(Cl)n1 | 334.9
benzyl: Clc1nc(Cc2ccccc2)c[nH]1 | Clc1nc(Cc2ccccc2)c[n-]1 | 336.2
aminomethyl: NCc1c[nH]c(Cl)n1 | NCc1c[n-]c(Cl)n1 | 336.4
cyclopropyl: Clc1nc(C2CC2)c[nH]1 | Clc1nc(C2CC2)c[n-]1 | 337.9
hydroxy: Oc1c[nH]c(Cl)n1 | Oc1c[n-]c(Cl)n1 | 338.1
methoxy: COc1c[nH]c(Cl)n1 | COc1c[n-]c(Cl)n1 | 338.6
tert-butyl: CC(C)(C)c1c[nH]c(Cl)n1 | CC(C)(C)c1c[n-]c(Cl)n1 | 338.7
H: Clc1ncc[nH]1 | Clc1ncc[n-]1 | 339.1
isopropyl: CC(C)c1c[nH]c(Cl)n1 | CC(C)c1c[n-]c(Cl)n1 | 339.1
ethyl: CCc1c[nH]c(Cl)n1 | CCc1c[n-]c(Cl)n1 | 339.7
dimethylamino: CN(C)c1c[nH]c(Cl)n1 | CN(C)c1c[n-]c(Cl)n1 | 340.0
methyl: Cc1c[nH]c(Cl)n1 | Cc1c[n-]c(Cl)n1 | 340.4
amino: Nc1c[nH]c(Cl)n1 | Nc1c[n-]c(Cl)n1 | 340.4

substituent: molecule | product | deprotonation enthalpy (kcal/mol)
nitro: O=[N+]([O-])CC#CCF | O=[N+]([O-])[CH-]C#CCF | 333.9
formyl: O=CCC#CCF | O=C[CH-]C#CCF | 339.8
carboxy: O=C(O)CC#CCF | O=C(O)[CH-]C#CCF | 342.1
cyano: N#CCC#CCF | N#C[CH-]C#CCF | 342.3
methylsulfonyl: CS(=O)(=O)CC#CCF | CS(=O)(=O)[CH-]C#CCF | 342.9
acetyl: CC(=O)CC#CCF | CC(=O)[CH-]C#CCF | 343.1
methoxycarbonyl: COC(=O)CC#CCF | COC(=O)[CH-]C#CCF | 346.6
carbamoyl: NC(=O)CC#CCF | NC(=O)[CH-]C#CCF | 348.9